Bond dissociation enthalpy by substituent, calculated (isolated molecules, 298.15 K, ±2 kJ/mol)

| substituent | molecule | product | bond dissociation enthalpy (kJ/mol) |
| --- | --- | --- | --- |
| acetoxy | COC(=O)OCOC(C)=O | CO[C]=O + CC(=O)OC[O] | 414 |
| trifluoromethyl | COC(=O)OCC(F)(F)F | CO[C]=O + [O]CC(F)(F)F | 425 |
| 4-pyridyl | COC(=O)OCc1ccncc1 | CO[C]=O + [O]Cc1ccncc1 | 426 |
| 4-methylphenyl | COC(=O)OCc1ccc(C)cc1 | CO[C]=O + Cc1ccc(C[O])cc1 | 429 |
| 4-fluorophenyl | COC(=O)OCc1ccc(F)cc1 | CO[C]=O + [O]Cc1ccc(F)cc1 | 430 |
| 2-thienyl | COC(=O)OCc1cccs1 | CO[C]=O + [O]Cc1cccs1 | 433 |
| methoxycarbonyl | COC(=O)COC(=O)OC | COC(=O)C[O] + CO[C]=O | 435 |
| 2-hydroxyethyl | COC(=O)OCCCO | CO[C]=O + [O]CCCO | 438 |